# Bonds broken and formed, computed (isolated molecules, 298.15 K, bond dissociation enthalpies in kJ/mol, ±2 kJ/mol)

NCC(=O)C=CCBr + F (hydrogen fluoride) -> NCC(=O)C=CCF + Br (hydrogen bromide)
Broken: C-Br in NCC(=O)C=CCBr 219.2, F-H in F (hydrogen fluoride) 570.3
Formed: C-F in NCC(=O)C=CCF 395.1, Br-H in Br (hydrogen bromide) 364.7
ΔH = 789.5 - 759.8 = 29.7 kJ/mol

NCC(=O)C=CCC=O + F (hydrogen fluoride) -> O=CCF + C=CC(=O)CN
Broken: C-C in NCC(=O)C=CCC=O 390.4, F-H in F (hydrogen fluoride) 570.3
Formed: C-F in O=CCF 428.0, C-H in C=CC(=O)CN 461.0
ΔH = 960.7 - 889.0 = 71.7 kJ/mol

NCC(=O)C=CCCO + CCl (chloromethane) -> CCCO (1-propanol) + NCC(=O)C=CCl
Broken: C-C in NCC(=O)C=CCCO 426.6, C-Cl in CCl (chloromethane) 349.7
Formed: C-C in CCCO (1-propanol) 375.3, C-Cl in NCC(=O)C=CCl 394.0
ΔH = 776.3 - 769.3 = 7.0 kJ/mol

NCC(=O)C=CCS + [H][H] (hydrogen) -> S (hydrogen sulfide) + CC=CC(=O)CN
Broken: S-C in NCC(=O)C=CCS 239.3, H-H in [H][H] (hydrogen) 435.4
Formed: S-H in S (hydrogen sulfide) 380.5, C-H in CC=CC(=O)CN 355.2
ΔH = 674.7 - 735.7 = -61.0 kJ/mol

NCC=CC(=O)CCN + [H][H] (hydrogen) -> CCC(=O)C=CCN + N (ammonia)
Broken: C-N in NCC=CC(=O)CCN 362.8, H-H in [H][H] (hydrogen) 435.4
Formed: C-H in CCC(=O)C=CCN 424.7, N-H in N (ammonia) 448.6
ΔH = 798.2 - 873.3 = -75.1 kJ/mol